## Calculated conformers (gas phase, atoms numbered as in the SMILES, hydrogens last, ±0.004 eV)

### CC(=O)N[C@H](C)O[C@]1(C#Cc2nccnn2)CSC[C@@H]1S(N)(=O)=O

conformer	shape	relative energy (eV)
1	C1-C2-N4-C5 -175°; C2-N4-C5-C6 -112°; N4-C5-O7-C8 -55°; C5-O7-C8-C9 -28°; C19-C20-S21-N22 -85°; hydrogen bond N4-H···O24 2.05 Å	0.000
2	C1-C2-N4-C5 24°; C2-N4-C5-C6 -118°; N4-C5-O7-C8 -69°; C5-O7-C8-C9 -6°; C19-C20-S21-N22 -179°; hydrogen bond N4-H···O23 1.92 Å; hydrogen bond N22-H···O3 1.89 Å	0.033
3	C1-C2-N4-C5 -174°; C2-N4-C5-C6 -135°; N4-C5-O7-C8 -64°; C5-O7-C8-C9 77°; C19-C20-S21-N22 -56°; hydrogen bond N22-H···O7 2.18 Å	0.038
4	C1-C2-N4-C5 -174°; C2-N4-C5-C6 -136°; N4-C5-O7-C8 -74°; C5-O7-C8-C9 80°; C19-C20-S21-N22 161°	0.096
5	C1-C2-N4-C5 -175°; C2-N4-C5-C6 -160°; N4-C5-O7-C8 -176°; C5-O7-C8-C9 22°; C19-C20-S21-N22 -50°; hydrogen bond N22-H···O3 1.90 Å	0.119

### CC(=O)c1cc(Cl)cc(C(=O)Nc2nnn[nH]2)c1

conformer	shape	relative energy (eV)
1	C1-C2-C4-C5 1°; C8-C9-C10-O11 18°; C9-C10-N12-C13 -179°; C10-N12-C13-N14 -179°; hydrogen bond N17-H···O11 2.13 Å	0.000
2	C1-C2-C4-C5 -180°; C8-C9-C10-O11 158°; C9-C10-N12-C13 180°; C10-N12-C13-N14 178°; hydrogen bond N17-H···O11 2.14 Å	0.016
3	C1-C2-C4-C5 178°; C8-C9-C10-O11 -22°; C9-C10-N12-C13 179°; C10-N12-C13-N14 179°; hydrogen bond N17-H···O11 2.14 Å	0.034
4	C1-C2-C4-C5 2°; C8-C9-C10-O11 -154°; C9-C10-N12-C13 -179°; C10-N12-C13-N14 -179°; hydrogen bond N17-H···O11 2.13 Å	0.050

### N#Cc1ccc(CSSCOC(F)(F)F)cc1

conformer	shape	relative energy (eV)
1	C5-C6-C7-S8 -108°; C6-C7-S8-S9 55°; C7-S8-S9-C10 84°; S8-S9-C10-O11 -77°; S9-C10-O11-C12 -97°	0.000
2	C5-C6-C7-S8 -77°; C6-C7-S8-S9 -56°; C7-S8-S9-C10 -84°; S8-S9-C10-O11 76°; S9-C10-O11-C12 -176°	0.003
3	C5-C6-C7-S8 72°; C6-C7-S8-S9 61°; C7-S8-S9-C10 -91°; S8-S9-C10-O11 -70°; S9-C10-O11-C12 160°	0.011
4	C5-C6-C7-S8 -67°; C6-C7-S8-S9 -63°; C7-S8-S9-C10 99°; S8-S9-C10-O11 -91°; S9-C10-O11-C12 -89°	0.012
5	C5-C6-C7-S8 -64°; C6-C7-S8-S9 -67°; C7-S8-S9-C10 97°; S8-S9-C10-O11 -93°; S9-C10-O11-C12 180°	0.027

### CN[C@H]1CO[C@H](Oc2cnon2)[C@@H]1C(C)=O

conformer	shape	relative energy (eV)
1	C1-N2-C3-C4 174°; O5-C6-O7-C8 76°; C6-O7-C8-C9 -173°; C6-C13-C14-C15 60°	0.000
2	C1-N2-C3-C4 -76°; O5-C6-O7-C8 76°; C6-O7-C8-C9 -173°; C6-C13-C14-C15 53°	0.013
3	C1-N2-C3-C4 64°; O5-C6-O7-C8 76°; C6-O7-C8-C9 -178°; C6-C13-C14-C15 -104°	0.048
4	C1-N2-C3-C4 -76°; O5-C6-O7-C8 69°; C6-O7-C8-C9 -22°; C6-C13-C14-C15 50°	0.051
5	C1-N2-C3-C4 167°; O5-C6-O7-C8 68°; C6-O7-C8-C9 -21°; C6-C13-C14-C15 82°	0.090

### CN[C@H]1CO[C@@H](Oc2cnon2)[C@H]1C(C)=O

conformer	shape	relative energy (eV)
1	C1-N2-C3-C4 71°; O5-C6-O7-C8 -167°; C6-O7-C8-C9 178°; C6-C13-C14-C15 -126°	0.000
2	C1-N2-C3-C4 71°; O5-C6-O7-C8 -83°; C6-O7-C8-C9 -175°; C6-C13-C14-C15 169°	0.004
3	C1-N2-C3-C4 76°; O5-C6-O7-C8 -75°; C6-O7-C8-C9 173°; C6-C13-C14-C15 -42°; hydrogen bond N2-H···O16 2.09 Å	0.016
4	C1-N2-C3-C4 71°; O5-C6-O7-C8 -66°; C6-O7-C8-C9 5°; C6-C13-C14-C15 166°	0.048
5	C1-N2-C3-C4 75°; O5-C6-O7-C8 -67°; C6-O7-C8-C9 13°; C6-C13-C14-C15 18°	0.088

### CN[C@H]1CO[C@@H](Oc2cnon2)[C@@H]1C(C)=O

conformer	shape	relative energy (eV)
1	C1-N2-C3-C4 175°; O5-C6-O7-C8 -165°; C6-O7-C8-C9 175°; C6-C13-C14-C15 118°	0.000
2	C1-N2-C3-C4 69°; O5-C6-O7-C8 -171°; C6-O7-C8-C9 175°; C6-C13-C14-C15 137°	0.014
3	C1-N2-C3-C4 68°; O5-C6-O7-C8 -75°; C6-O7-C8-C9 174°; C6-C13-C14-C15 49°	0.014
4	C1-N2-C3-C4 66°; O5-C6-O7-C8 -68°; C6-O7-C8-C9 13°; C6-C13-C14-C15 168°	0.027
5	C1-N2-C3-C4 69°; O5-C6-O7-C8 -69°; C6-O7-C8-C9 24°; C6-C13-C14-C15 55°	0.048